**Geometry and vibrations, computed (isolated molecules, Å, at the energy minimum)**

O=C(N[C@@H]1Oc2cccnc2C[C@@H]1C(F)F)C1CC1, C13H14F2N2O2

Frequencies (harmonic, cm-1): 20, 34, 38, 66, 75, 81, 140, 151, 174, 217, 257, 263, 290, 296, 313, 367, 410, 424, 455, 490, 527, 543, 558, 588, 629, 659, 688, 725, 743, 755, 780, 798, 818, 839, 867, 895, 925, 932, 946, 962, 986, 991, 998, 1055, 1065, 1075, 1096, 1110, 1114, 1119, 1123, 1139, 1170, 1189, 1197, 1211, 1215, 1227, 1239, 1255, 1269, 1288, 1311, 1342, 1363, 1379, 1394, 1427, 1433, 1444, 1461, 1481, 1495, 1498, 1502, 1546, 1623, 1641, 1741, 3052, 3061, 3105, 3116, 3135, 3156, 3158, 3180, 3180, 3200, 3214, 3250, 3262, 3636
Zero-point energy: 7.108 eV
Entropy at 298.15 K (vibrations below 60 cm^-1 counted as 60): 546.9 J/(mol K)
Rotational constants (GHz): 0.563, 0.258, 0.207

33
C13H14F2N2O2
O 1.815 2.098 1.056
C 0.913 1.937 0.250
N 0.498 0.694 -0.135
C 1.064 -0.486 0.460
O 1.376 -1.442 -0.541
C 0.317 -2.148 -1.043
C 0.519 -2.824 -2.241
C -0.534 -3.549 -2.770
C -1.745 -3.565 -2.083
N -1.936 -2.931 -0.929
C -0.921 -2.235 -0.404
C -1.157 -1.547 0.910
C 0.172 -1.124 1.523
C 0.005 -0.221 2.726
F -0.857 0.798 2.465
F -0.537 -0.936 3.748
C 0.187 3.066 -0.380
C 0.980 4.330 -0.612
C -0.026 4.287 0.484
H -0.342 0.613 -0.682
H 2.015 -0.182 0.886
H 1.483 -2.765 -2.726
H -0.425 -4.088 -3.699
H -2.592 -4.115 -2.471
H -1.698 -2.221 1.572
H -1.798 -0.676 0.762
H 0.709 -2.005 1.883
H 0.940 0.219 3.070
H -0.582 2.817 -1.097
H 2.019 4.284 -0.329
H 0.747 4.891 -1.503
H -0.956 4.818 0.355
H 0.347 4.209 1.494

COC(=O)[C@@H]1CNC[C@@H](Oc2c[nH]cn2)C1, C10H15N3O3

Frequencies (harmonic, cm-1): 21, 25, 43, 76, 106, 120, 157, 167, 194, 244, 275, 293, 327, 349, 388, 421, 473, 501, 503, 526, 643, 657, 673, 720, 736, 763, 789, 809, 819, 861, 887, 905, 927, 944, 954, 991, 1008, 1038, 1057, 1074, 1086, 1132, 1148, 1152, 1168, 1186, 1203, 1205, 1225, 1249, 1280, 1311, 1324, 1336, 1350, 1351, 1366, 1380, 1388, 1400, 1419, 1477, 1479, 1489, 1491, 1496, 1501, 1506, 1509, 1523, 1621, 1788, 3025, 3040, 3054, 3064, 3067, 3083, 3101, 3106, 3109, 3145, 3177, 3269, 3297, 3519, 3686
Zero-point energy: 7.051 eV
Entropy at 298.15 K (vibrations below 60 cm^-1 counted as 60): 511.7 J/(mol K)
Rotational constants (GHz): 0.783, 0.327, 0.267

31
C10H15N3O3
C 2.092 1.632 3.637
O 1.833 1.269 2.277
C 0.527 1.230 1.950
O -0.355 1.463 2.738
C 0.342 0.924 0.489
C 0.554 2.218 -0.323
N 0.332 2.046 -1.749
C -0.982 1.481 -2.027
C -1.256 0.182 -1.287
O -0.320 -0.766 -1.833
C -0.487 -2.048 -1.447
C 0.481 -3.016 -1.485
N -0.168 -4.158 -1.057
C -1.447 -3.823 -0.779
N -1.678 -2.547 -1.007
C -1.042 0.353 0.209
H 1.693 2.621 3.848
H 1.634 0.914 4.314
H 3.170 1.623 3.741
H 1.113 0.210 0.193
H 1.562 2.599 -0.164
H -0.150 2.974 0.039
H 1.036 1.422 -2.123
H -1.074 1.317 -3.099
H -1.739 2.210 -1.731
H -2.268 -0.169 -1.487
H 1.512 -2.999 -1.777
H 0.240 -5.069 -0.961
H -2.167 -4.533 -0.413
H -1.187 -0.598 0.719
H -1.799 1.039 0.594

COC(=O)[C@@H]1CNC[C@H](Oc2c[nH]cn2)C1, C10H15N3O3

Frequencies (harmonic, cm-1): 16, 30, 44, 60, 108, 110, 157, 180, 197, 235, 293, 295, 309, 338, 355, 363, 462, 501, 508, 534, 598, 650, 668, 728, 733, 746, 768, 775, 812, 870, 887, 901, 943, 947, 974, 988, 1005, 1064, 1084, 1098, 1110, 1132, 1152, 1163, 1177, 1186, 1192, 1220, 1250, 1271, 1300, 1312, 1314, 1329, 1333, 1352, 1353, 1375, 1392, 1403, 1414, 1478, 1488, 1494, 1495, 1496, 1499, 1509, 1510, 1521, 1621, 1789, 3031, 3042, 3046, 3051, 3064, 3065, 3098, 3103, 3122, 3147, 3178, 3270, 3301, 3521, 3685
Zero-point energy: 7.048 eV
Entropy at 298.15 K (vibrations below 60 cm^-1 counted as 60): 515.9 J/(mol K)
Rotational constants (GHz): 1.429, 0.220, 0.207

31
C10H15N3O3
C 2.899 -3.371 2.149
O 1.985 -2.576 1.387
C 0.847 -2.264 2.034
O 0.610 -2.627 3.159
C -0.076 -1.444 1.172
C -0.573 -2.258 -0.035
N -1.460 -1.507 -0.907
C -0.868 -0.251 -1.349
C -0.389 0.614 -0.188
O 0.316 1.764 -0.664
C -0.444 2.775 -1.134
C 0.042 3.936 -1.674
N -1.090 4.662 -1.986
C -2.163 3.924 -1.632
N -1.808 2.767 -1.109
C 0.584 -0.153 0.683
H 3.750 -3.543 1.500
H 3.202 -2.840 3.048
H 2.436 -4.312 2.434
H -0.931 -1.201 1.806
H -1.092 -3.154 0.304
H 0.291 -2.576 -0.622
H -2.337 -1.324 -0.436
H -0.006 -0.480 -1.983
H -1.594 0.296 -1.946
H -1.250 0.942 0.398
H 1.038 4.292 -1.848
H -1.110 5.573 -2.405
H -3.175 4.261 -1.774
H 1.472 -0.395 0.095
H 0.898 0.467 1.523